**Reaction energies, computed (gas phase, 298.15 K, ±2 kJ/mol)**

reaction: heat of reaction (kJ/mol)
- CC(=O)C=C(C)C1CC1 + Br (hydrogen bromide) → CC(=O)CC(C)(Br)C1CC1: -63.7
- CC(=O)C=C(C)C1CC1 + C=CC=C (1,3-butadiene) → CC(=O)C1CC=CCC1(C)C1CC1: -149.8
- CC(=O)C=C(C)C1CC1 + CO (methanol) → COC(C)(O)C=C(C)C1CC1: -23.2
- CC(=O)C=C(C)C1CC1 + Cl (hydrogen chloride) → CC(=O)C(Cl)C(C)C1CC1: -44.5
- CC(=O)C=C(C)C1CC1 + [H][H] (hydrogen) → CC(=O)C=C(C)C(C)C: -151.9
- CC(=O)C=C(C)C1CC1 + O (water) → CC(=O)CC(C)(O)C1CC1: -53.0
- CC(=O)C=C(C)C1CC1 + [H][H] (hydrogen) → CC(=O)CC(C)C1CC1: -111.0
- CC(=O)C=C(C)C1CC1 + C (methane) → CC (ethane) + CC(=CC=O)C1CC1: 37.5
- CC(=O)C=C(C)CCO + Br (hydrogen bromide) → CC(=O)CC(C)(Br)CCO: -61.8
- CC(=O)C=C(C)CCO + [H][H] (hydrogen) → CC(=O)CC(C)CCO: -107.5
- CC(=O)C=C(C)CCO + C (methane) → CC(=O)C=C(C)C + CCO (ethanol): 22.1
- CC(=O)C=C(C)CCO + Cl (hydrogen chloride) → CC(=O)C(Cl)C(C)CCO: -30.0
- CC(=O)C=C(C)CCO → CC(=O)C=C(C)CC=O + [H][H] (hydrogen): 79.5
- CC(=O)C=C(C)CCO + C=CC=C (1,3-butadiene) → CC(=O)C1CC=CCC1(C)CCO: -134.9
- CC(=O)C=C(C)CCO + CO (methanol) → COC(C)(O)C=C(C)CCO: -18.6
- CC(=O)C=C(C)CCO + NO (hydroxylamine) → CC(=CC(C)=NO)CCO + O (water): -43.3
- CC(=O)NC(C)=CCN + BrBr (bromine) → CC(=O)NC(C)(Br)C(Br)CN: -99.1
- CC(=O)NC(C)=CCN + Cl (hydrogen chloride) → CC(=O)NC(C)(Cl)CCN: -51.5
- CC(=O)NC(C)=CCN + Cl (hydrogen chloride) → CC(=O)NC(C)C(Cl)CN: -55.4
- CC(=O)NC(C)=CCN + Br (hydrogen bromide) → CC(=O)NC(C)C(Br)CN: -63.9
- CC(=O)NC(C)=CCN + O (water) → CC(=O)NC(C)C(O)CN: -39.6
- CC(=O)NC(C)=CCN + O (water) → CC(=O)NC(C)(O)CCN: -70.1
- CC(=O)NC(C)=CCN + ClCl (chlorine) → CC(=O)NC(=CCN)CCl + Cl (hydrogen chloride): -111.6
- CC(=O)NC(C)=CCN + O (water) → CC(=O)O (acetic acid) + CC(N)=CCN: 7.5
- CC(Br)=CC#N + [H][H] (hydrogen) → CC(Br)CC#N: -119.0
- CC(Br)=CC#N + C (methane) → C#N (hydrogen cyanide) + CC=C(C)Br: 34.3
- CC(Br)=CC#N + Cl (hydrogen chloride) → CC(Br)C(Cl)C#N: -30.7
- CC(Br)=CC#N + Br (hydrogen bromide) → CC(Br)(Br)CC#N: -48.2
- CC(Br)=CC#N + C=CC=C (1,3-butadiene) → CC1(Br)CC=CCC1C#N: -170.2
- CC(Br)=CC#N + O (water) → CC(O)(Br)CC#N: -55.1
- CC(Br)=CC#N + O (water) → CC(Br)C(O)C#N: -26.3
- CC(Br)=CC#N + C (methane) → C=C(C)Br + CC#N (acetonitrile): 11.9
- CC(Br)=CCN + O (water) → CC(O)(Br)CCN: -83.1
- CC(Br)=CCN + O (water) → CC(Br)C(O)CN: -55.9
- CC(Br)=CCN + ClCl (chlorine) → CC(Br)=CC(N)Cl + Cl (hydrogen chloride): -143.4
- CC(Br)=CCN + ClCl (chlorine) → NCC=C(Br)CCl + Cl (hydrogen chloride): -108.1
- CC(Br)=CCN + Br (hydrogen bromide) → CC(Br)(Br)CCN: -59.4
- CC(Br)=CCN + C (methane) → C=C(C)Br + CCN (ethylamine): 18.8
- CC(Br)=CCN + C (methane) → CC=C(C)Br + CN (methylamine): 15.1
- CC(Br)=CCN + [H][H] (hydrogen) → CC(Br)CCN: -125.7
- CC(C#N)=CC(F)(F)F + Br (hydrogen bromide) → CC(C#N)C(Br)C(F)(F)F: -53.0
- CC(C#N)=CC(F)(F)F + Cl (hydrogen chloride) → CC(Cl)(C#N)CC(F)(F)F: -46.6
- CC(C#N)=CC(F)(F)F + C (methane) → C#N (hydrogen cyanide) + CC(C)=CC(F)(F)F: 19.9
- CC(C#N)=CC(F)(F)F + BrBr (bromine) → CC(Br)(C#N)C(Br)C(F)(F)F: -67.5
- CC(C#N)=CC(F)(F)F + O (water) → CC(O)(C#N)CC(F)(F)F: -46.0
- CC(C#N)=CC(F)(F)F + O (water) → CC(C#N)C(O)C(F)(F)F: -44.1
- CC(C#N)=CC(F)(F)F + O (water) → CC(=CC(F)(F)F)C(N)=O: -78.8
- CC(C#N)=CC(F)(F)F + Cl (hydrogen chloride) → CC(C#N)C(Cl)C(F)(F)F: -45.2
- CC(C)=CCO + Br (hydrogen bromide) → CC(C)(Br)CCO: -76.1
- CC(C)=CCO + O (water) → CC(C)C(O)CO: -44.2
- CC(C)=CCO + C (methane) → C=C(C)C (isobutene) + CCO (ethanol): 10.8
- CC(C)=CCO → CC(C)=CC=O + [H][H] (hydrogen): 55.4
- CC(C)=CCO + ClCl (chlorine) → CC(=CCO)CCl + Cl (hydrogen chloride): -116.0
- CC(C)=CCO + Br (hydrogen bromide) → CC(C)C(Br)CO: -74.4
- CC(C)=CCO + Cl (hydrogen chloride) → CC(C)(Cl)CCO: -69.8
- CC(C)=CCO + O (water) → CC(C)(O)CCO: -57.7
- CC(N)=CC(C)(C)C + [H][H] (hydrogen) → CC(N)CC(C)(C)C: -97.3
- CC(N)=CC(C)(C)C + BrBr (bromine) → CC(C)(C)C(Br)C(C)(N)Br: -100.5
- CC(N)=CC(C)(C)C + C (methane) → CC (ethane) + CC(N)=CC(C)C: 11.7
- CC(N)=CC(C)(C)C + ClCl (chlorine) → CC(N)=CC(C)(C)CCl + Cl (hydrogen chloride): -123.6
- CC(N)=CC(C)(C)C + Cl (hydrogen chloride) → CC(N)C(Cl)C(C)(C)C: -43.0
- CC(N)=CC(C)(C)C + Cl (hydrogen chloride) → CC(C)(C)CC(C)(N)Cl: -58.6
- CC(N)=CC(C)(C)C + ClCl (chlorine) → CC(C)(C)C=C(N)CCl + Cl (hydrogen chloride): -120.4
- CC(N)=CC(C)(C)C + C=CC=C (1,3-butadiene) → CC(C)(C)C1CC=CCC1(C)N: -122.5
- CC(O)=CC(C)C + O (water) → CC(C)CC(C)(O)O: -60.5
- CC(O)=CC(C)C + C (methane) → CC=C(C)O + CCC (propane): 16.7
- CC(O)=CC(C)C + ClCl (chlorine) → CC(C)C=C(O)CCl + Cl (hydrogen chloride): -114.5
- CC(O)=CC(C)C + [H][H] (hydrogen) → CC(C)CC(C)O: -100.0
- CC(O)=CC(C)C + BrBr (bromine) → CC(C)C(Br)C(C)(O)Br: -106.9
- CC(O)=CC(C)C + Br (hydrogen bromide) → CC(C)C(Br)C(C)O: -55.3
- CC(O)=CC(C)C + Br (hydrogen bromide) → CC(C)CC(C)(O)Br: -63.9
- CC(O)=CC(C)C + C (methane) → C=C(C)O + CC(C)C (isobutane): 12.2
- CC(O)=CC1CC1 + BrBr (bromine) → CC(O)(Br)C(Br)C1CC1: -114.0
- CC(O)=CC1CC1 + Cl (hydrogen chloride) → CC(O)(Cl)CC1CC1: -62.9
- CC(O)=CC1CC1 + O (water) → CC(O)C(O)C1CC1: -27.2
- CC(O)=CC1CC1 + C (methane) → CC (ethane) + OC=CC1CC1: 34.9
- CC(O)=CC1CC1 + [H][H] (hydrogen) → CCCC=C(C)O: -145.5
- CC(O)=CC1CC1 + O (water) → CC(O)(O)CC1CC1: -62.8
- CC(O)=CC1CC1 + Br (hydrogen bromide) → CC(O)C(Br)C1CC1: -55.1
- CC(O)=CC1CC1 + Cl (hydrogen chloride) → CC(O)C(Cl)C1CC1: -46.2
- CC(O)=CC=O + Cl (hydrogen chloride) → CC(O)(Cl)CC=O: -12.0
- CC(O)=CC=O + NO (hydroxylamine) → CC(O)=CC=NO + O (water): -38.5
- CC(O)=CC=O + O (water) → CC(O)=CC(O)O: 14.4
- CC(O)=CC=O + [H][H] (hydrogen) → CC(O)CC=O: -53.9
- CC(O)=CC=O + OO (hydrogen peroxide) → CC(O)=CC(=O)O + O (water): -364.5
- CC(O)=CC=O + O (water) → CC(O)C(O)C=O: 23.2
- CC(O)=CC=O + O (water) → CC(O)(O)CC=O: -14.7
- CC(O)=CCCO + ClCl (chlorine) → CC(O)=CC(Cl)CO + Cl (hydrogen chloride): -124.4
- CC(O)=CCCO + C (methane) → CC=C(C)O + CCO (ethanol): 23.8
- CC(O)=CCCO + C=CC=C (1,3-butadiene) → CC1(O)CC=CCC1CCO: -144.4
- CC(O)=CCCO → C=CC=C(C)O + O (water): 30.2
- CC(O)=CCCO + C (methane) → CCC=C(C)O + CO (methanol): 37.5
- CC(O)=CCCO + Br (hydrogen bromide) → CC(O)(Br)CCCO: -62.9
- CC(O)=CCCO + BrBr (bromine) → CC(O)(Br)C(Br)CCO: -106.7
- CC(O)=CCCO + Cl (hydrogen chloride) → CC(O)C(Cl)CCO: -32.4